Heats of reaction, calculated (isolated molecules, 298.15 K, machine-learned potential, ±0.9 kcal/mol):

| reaction | reaction enthalpy (kcal/mol) | Gibbs energy of reaction (kcal/mol) |
| --- | --- | --- |
| COCC(=O)Nc1cccc(Br)c1 + ClCl -> COC(Cl)C(=O)Nc1cccc(Br)c1 + Cl | -29.8 | -28.7 |
| COCC(=O)Nc1cccc(Br)c1 + C -> CCOC + O=CNc1cccc(Br)c1 | 9.3 | 7.3 |
| COCC(=O)Nc1cccc(Br)c1 + O[N+](=O)[O-] -> COCC(=O)Nc1ccc([N+](=O)[O-])c(Br)c1 + O | -23.8 | -22.1 |
| COCC(=O)Nc1cccc(Br)c1 + C -> CC(=O)Nc1cccc(Br)c1 + COC | 6.3 | 4.2 |
| COCC(=O)Nc1cccc(C#N)c1 + ClCl -> COCC(=O)Nc1cccc(C#N)c1Cl + Cl | -27.8 | -27.0 |
| COCC(=O)Nc1cccc(C#N)c1 + O[N+](=O)[O-] -> COCC(=O)Nc1ccc([N+](=O)[O-])c(C#N)c1 + O | -24.3 | -22.6 |
| COCC(=O)Nc1cccc(C#N)c1 + C -> CC(=O)Nc1cccc(C#N)c1 + COC | 6.4 | 4.2 |
| COCC(=O)Nc1cccc(C#N)c1 + ClCl -> N#Cc1cccc(NC(=O)COCCl)c1 + Cl | -30.6 | -29.3 |
| COCC(=O)Nc1cccc(C(=O)OC)c1 + ClCl -> COCC(=O)Nc1cccc(C(=O)OCCl)c1 + Cl | -28.2 | -27.2 |
| COCC(=O)Nc1cccc(C(=O)OC)c1 + ClCl -> COCC(=O)Nc1ccc(Cl)c(C(=O)OC)c1 + Cl | -23.9 | -23.2 |
| COCC(=O)Nc1cccc(C(=O)OC)c1 + C -> COC=O + COCC(=O)Nc1cccc(C)c1 | 10.0 | 7.0 |
| COCC(=O)Nc1cccc(C(=O)OC)c1 + ClCl -> COC(=O)c1cccc(NC(=O)COCCl)c1 + Cl | -30.8 | -29.6 |
| COCC(=O)Nc1cccc(C(C)=O)c1 + CN -> CN=C(C)c1cccc(NC(=O)COC)c1 + O | 0.4 | 1.6 |
| COCC(=O)Nc1cccc(C(C)=O)c1 + CO -> COCC(=O)Nc1cccc(C(C)(O)OC)c1 | -5.5 | 8.5 |
| COCC(=O)Nc1cccc(C(C)=O)c1 + ClCl -> COCC(=O)Nc1cccc(C(C)=O)c1Cl + Cl | -24.5 | -23.7 |
| COCC(=O)Nc1cccc(C(C)=O)c1 + O[N+](=O)[O-] -> COCC(=O)Nc1cc(C(C)=O)ccc1[N+](=O)[O-] + O | -28.4 | -26.5 |